# Enthalpies of homolysis of CCC=CCOS(C)(=O)=O (calculated, isolated molecules, 298.15 K, machine-learned potential, ±0.5 kcal/mol)

bond: radicals formed | enthalpy of homolysis (kcal/mol)
- C-H: CCC=[C]COS(C)(=O)=O + hydrogen atom ([H]) | 110.0
- C-H: CC[C]=CCOS(C)(=O)=O + hydrogen atom ([H]) | 108.0
- C-H: [CH2]S(=O)(=O)OCC=CCC + hydrogen atom ([H]) | 105.0
- C-H: [CH2]CC=CCOS(C)(=O)=O + hydrogen atom ([H]) | 102.0
- C-C: [CH]=CCC + [CH2]OS(C)(=O)=O | 101.9
- C-C: ethyl radical ([CH2]C) + [CH]=CCOS(C)(=O)=O | 101.5
- C-H: CCC=C[CH]OS(C)(=O)=O + hydrogen atom ([H]) | 85.9
- C-H: C[CH]C=CCOS(C)(=O)=O + hydrogen atom ([H]) | 85.2
- O-S: CCC=CC[O] + C[S](=O)=O | 81.7
- C-S: CCC=CCO[S](=O)=O + methyl radical ([CH3]) | 77.3
- C-C: methyl radical ([CH3]) + [CH2]C=CCOS(C)(=O)=O | 74.7
- C-O: [CH2]C=CCC + CS([O])(=O)=O | 73.2